Distorted molecules, calculated positions (Å) and forces (eV/Å, ±0.009). Atoms in the order of the SMILES, hydrogens last

CC(=O)ONC(=O)NC(F)(F)F

Energy above the relaxed shape: 1.015 eV

17
positions, forces
C -3.023 -0.026 0.587 4.301 -1.916 1.782
C -1.671 0.777 0.832 -2.711 -0.665 0.429
O -1.623 1.976 0.893 0.777 -0.666 -0.101
O -0.619 -0.097 1.064 -0.770 1.257 -0.240
N 0.559 0.627 1.330 1.989 0.984 -0.814
C 1.522 0.551 0.225 -2.306 -1.226 0.722
O 2.408 1.302 0.058 1.434 1.651 0.410
N 1.306 -0.517 -0.600 -1.433 -1.157 0.702
C 2.183 -0.931 -1.565 2.747 1.704 0.265
F 1.790 -1.974 -2.145 -2.069 -4.050 -0.943
F 2.368 -0.081 -2.503 -0.336 3.287 -2.405
F 3.426 -1.145 -1.160 1.022 -0.717 1.724
H -2.826 -0.453 -0.366 -0.694 -0.080 -1.239
H -2.964 -0.962 1.256 -0.448 1.658 -0.647
H -3.860 0.582 0.726 -1.091 0.736 -0.046
H 0.361 1.644 1.483 -0.196 -1.153 -0.137
H 0.589 -1.207 -0.456 -0.217 0.352 0.535

CON1CCN=N1

Energy above the relaxed shape: 0.910 eV

14
positions, forces
C -0.312 2.431 0.051 -0.493 2.298 0.266
O -0.852 1.335 0.645 1.972 -4.677 -1.645
N 0.101 0.179 -0.127 -1.255 1.071 1.179
C 0.268 -0.984 0.742 -0.242 0.181 0.216
C 0.395 -2.058 -0.318 -0.048 -0.106 -0.049
N -0.425 -1.514 -1.433 0.166 -0.083 0.066
N -0.601 -0.299 -1.274 -0.308 0.495 0.278
H -0.938 3.131 0.596 0.226 1.247 -0.332
H 0.740 2.617 0.265 0.023 -0.202 0.101
H -0.497 2.523 -1.018 -0.067 -0.192 -0.060
H -0.624 -1.114 1.361 0.060 -0.062 -0.006
H 1.148 -0.863 1.364 -0.013 0.024 -0.020
H 0.020 -3.038 -0.041 0.003 0.001 0.001
H 1.418 -2.154 -0.685 -0.025 0.006 0.007